Isomers, computed (gas phase, 298.15 K)

C10H11FSi (±2 kJ/mol):

isomer: ΔH relative to the lowest isomer listed (kJ/mol)
- Fc1ccc(C=C=CC[SiH3])cc1: 62.0
- C=C(/C=C/[SiH3])c1ccc(F)cc1: 12.3
- Fc1ccc(/C=C/C=C/[SiH3])cc1: 0.0

C11H11NO3S (±1.1 kJ/mol):

- C[S@@](=O)[C@@H]1C=C(c2ccc([N+](=O)[O-])cc2)C1: 1.3
- C[S@@](=O)[C@H]1C=C(c2ccc([N+](=O)[O-])cc2)C1: 0.0

C15H29N5O3 (±1.4 kJ/mol):

- CN(CC(N)=O)CC(=O)N[C@@H]1C[C@H](C[C@@]2(CO)CCCN2)CN1: 14.2
- CN(CC(N)=O)CC(=O)N[C@@H]1C[C@@H](C[C@]2(CO)CCCN2)CN1: 4.7
- CN(CC(N)=O)CC(=O)N[C@@H]1C[C@@H](C[C@@]2(CO)CCCN2)CN1: 1.7
- CN(CC(N)=O)CC(=O)N[C@@H]1C[C@H](C[C@]2(CO)CCCN2)CN1: 0.0

C20H26N2O2 (±1.4 kJ/mol):

- CO[C@@H]1CC[C@@H]1COc1nccc2c3c(cnc12)CCCCCC3: 0.4
- CO[C@@H]1CC[C@H]1COc1nccc2c3c(cnc12)CCCCCC3: 0.0

C5H9NO4S2 (±2 kJ/mol):

- C#CCNS(=O)(=O)CS(C)(=O)=O: 287.1
- C[S@@](=O)[C@H]1C(=O)N[C@@H]1S(C)(=O)=O: 178.6
- CS(=O)(=O)COC(=S)CC(N)=O: 70.7
- CS(=O)(=O)CC(=O)SCC(N)=O: 0.0

C7H12BNO4 (±1 kJ/mol):

- C=C[C@@H](N/C=C/B(O)O)C(=O)OC: 1.8
- C=C[C@@H](N/C=C\B(O)O)C(=O)OC: 0.0

C5H10BrN3O (±0.8 kJ/mol):

- ON[C@@]12CN[C@H]1NC[C@H]2Br: 140.3
- ON[C@@]12CN[C@H]1NC[C@@H]2Br: 132.3
- ON[C@@]12CN[C@@H]1NC[C@@H]2Br: 0.2
- ON[C@@]12CN[C@@H]1NC[C@H]2Br: 0.0

C18H26N2O4 (±4 kJ/mol):

- CCO[C@@H]1C[C@@H](C=O)C[C@](N)([C@@H](O)c2ccc3c(c2)CNCO3)C1: 170.9
- CN(C)c1cccc(OCN)c1C(=O)OCC(=O)C1CCCCC1: 165.6
- Cc1ccc(OC[C@@H]2CCCO2)nc1C(=O)O[C@@H]1CCCCCN1: 143.2
- CCOc1cc(NC(C)=O)cc(C(N)=O)c1C[C@@H]1CCC[C@H](O)C1: 0.0